# Bonds broken and formed, calculated (isolated molecules, 298.15 K, bond dissociation enthalpies in kcal/mol, machine-learned potential, ±0.6 kcal/mol)

CS(=O)(=O)c1cccc(S(=O)(=O)NCCO)c1 + OO (hydrogen peroxide) -> CS(=O)(=O)c1cccc(S(=O)(=O)NCO)c1 + OCO: ΔH -59.3 kcal/mol
  broken: C-C in CS(=O)(=O)c1cccc(S(=O)(=O)NCCO)c1 84.3, O-O in OO (hydrogen peroxide) 50.1
  formed: C-O in CS(=O)(=O)c1cccc(S(=O)(=O)NCO)c1 95.0, C-O in OCO 98.7

CSCNS(=O)(=O)c1cccc(Br)c1 + [H][H] (hydrogen) -> NS(=O)(=O)c1cccc(Br)c1 + CSC (dimethyl sulfide): ΔH -12.9 kcal/mol
  broken: N-C in CSCNS(=O)(=O)c1cccc(Br)c1 82.7, H-H in [H][H] (hydrogen) 104.1
  formed: N-H in NS(=O)(=O)c1cccc(Br)c1 106.2, C-H in CSC (dimethyl sulfide) 93.5

CSCNS(=O)(=O)c1cccc(Cl)c1 + CCl (chloromethane) -> C (methane) + CSCNS(=O)(=O)c1ccc(Cl)c(Cl)c1: ΔH -2.6 kcal/mol
  broken: H-C in CSCNS(=O)(=O)c1cccc(Cl)c1 114.9, C-Cl in CCl (chloromethane) 83.6
  formed: H-C in C (methane) 104.7, C-Cl in CSCNS(=O)(=O)c1ccc(Cl)c(Cl)c1 96.4